Computed bond strengths (gas phase, 298.15 K, ±0.5 kcal/mol)

C=Cc1cnc(C(F)(F)F)cn1

bond: radicals formed, bond dissociation enthalpy (kcal/mol)
C-C: C=Cc1cn[c]cn1 + F[C](F)F, 103.7
C-H: C=[C]c1cnc(C(F)(F)F)cn1 + [H], 105.5
C-H: C=Cc1[c]nc(C(F)(F)F)cn1 + [H], 107.3
C-H: C=Cc1cnc(C(F)(F)F)[c]n1 + [H], 108.1
C-H: [CH]=Cc1cnc(C(F)(F)F)cn1 + [H], 111.6
C-C: [CH]=C + FC(F)(F)c1cn[c]cn1, 113.7
C-F: C=Cc1cnc([C](F)F)cn1 + [F], 116.3

C=Cc1cnc(C(N)=O)cn1

C-C: C=Cc1cn[c]cn1 + N[C]=O, 99.6
C-N: C=Cc1cnc([C]=O)cn1 + [NH2], 104.6
C-H: C=[C]c1cnc(C(N)=O)cn1 + [H], 105.0
C-H: C=Cc1[c]nc(C(N)=O)cn1 + [H], 107.3
C-H: C=Cc1cnc(C(N)=O)[c]n1 + [H], 109.3
C-H: [CH]=Cc1cnc(C(N)=O)cn1 + [H], 111.7
C-C: [CH]=C + NC(=O)c1cn[c]cn1, 113.6
N-H: C=Cc1cnc(C([NH])=O)cn1 + [H], 116.5